**Bond dissociation enthalpy by substituent, calculated (gas phase, 298.15 K, ±2 kJ/mol)**

| substituent | molecule | product | bond dissociation enthalpy (kJ/mol) |
| --- | --- | --- | --- |
| trifluoromethyl | C#CCCCCCC(F)(F)F | C#CCC[CH]CCC(F)(F)F + [H] | 418 |
| ethynyl | C#CCCCCCC#C | C#CCC[CH]CCC#C + [H] | 417 |
| amino | C#CCCCCCN | C#CCC[CH]CCN + [H] | 414 |
| mercapto | C#CCCCCCS | C#CCC[CH]CCS + [H] | 414 |
| carbamoyl | C#CCCCCCC(N)=O | C#CCC[CH]CCC(N)=O + [H] | 417 |
| aminomethyl | C#CCCCCCCN | C#CCC[CH]CCCN + [H] | 412 |
| hydroxymethyl | C#CCCCCCCO | C#CCC[CH]CCCO + [H] | 415 |
| acetamido | C#CCCCCCNC(C)=O | C#CCC[CH]CCNC(C)=O + [H] | 413 |

| substituent | molecule | product | bond dissociation enthalpy (kJ/mol) |
| --- | --- | --- | --- |
| hydroxy | NC(=O)CCCCCO | [CH2]CCCC(N)=O + [CH2]O | 364 |
| H | CCCCCC(N)=O | [CH3] + [CH2]CCCC(N)=O | 375 |
| ethynyl | C#CCCCCCC(N)=O | C#C[CH2] + [CH2]CCCC(N)=O | 330 |
| ethyl | CCCCCCCC(N)=O | [CH2]CC + [CH2]CCCC(N)=O | 369 |
| tert-butyl | CC(C)(C)CCCCCC(N)=O | [CH2]C(C)(C)C + [CH2]CCCC(N)=O | 372 |
| carboxy | NC(=O)CCCCCC(=O)O | [CH2]CCCC(N)=O + [CH2]C(=O)O | 362 |
| methylthio | CSCCCCCC(N)=O | [CH2]SC + [CH2]CCCC(N)=O | 343 |
| cyano | N#CCCCCCC(N)=O | [CH2]C#N + [CH2]CCCC(N)=O | 355 |